A relaxed molecule: calculated positions (Å); atoms in the order of the SMILES, hydrogens last

NCCCN

atom x y z
N1 -1.42 -0.78 0.59
C2 -0.82 0.51 0.92
C3 0.66 0.54 0.56
C4 0.96 0.38 -0.92
N5 0.81 -1.01 -1.34
H6 -2.40 -0.79 0.86
H7 -0.97 -1.52 1.12
H8 -1.34 1.28 0.35
H9 -0.93 0.77 1.98
H10 1.06 1.50 0.90
H11 1.19 -0.24 1.11
H12 0.32 1.08 -1.48
H13 1.99 0.68 -1.11
H14 -0.15 -1.29 -1.23
H15 1.05 -1.10 -2.32

Angles: N1–C2–C3 111°, C2–C3–C4 115°, C3–C4–N5 111°